Calculated deprotonation enthalpies (gas phase, 298.15 K, from a machine-learned potential, ±3 kJ/mol):

O=S(=O)(Nc1cnco1)c1cnc[nH]1:

ion formed	atom	deprotonation enthalpy (kJ/mol)
O=S(=O)([N-]c1cnco1)c1cnc[nH]1	N	1339.2
O=S(=O)(Nc1cnco1)c1cnc[n-]1	N	1361.6

O=S(=O)(Nc1cnnc(C(F)(F)F)c1)c1cc2ccccc2nn1:

ion formed	atom	deprotonation enthalpy (kJ/mol)
O=S(=O)([N-]c1cnnc(C(F)(F)F)c1)c1cc2ccccc2nn1	N	1311.7

O=S(=O)(Nc1cnoc1)c1ccc2scnc2c1:

ion formed	atom	deprotonation enthalpy (kJ/mol)
O=S(=O)([N-]c1cnoc1)c1ccc2scnc2c1	N	1357.0

O=S(=O)(Nc1cnsn1)C1CCC2CCNCC2NC1:

ion formed	atom	deprotonation enthalpy (kJ/mol)
O=S(=O)([N-]c1cnsn1)C1CCC2CCNCC2NC1	N	1361.7
O=S(=O)(Nc1cnsn1)[C-]1CCC2CCNCC2NC1	C	1476.6
O=S(=O)(Nc1cnsn1)C1CCC2CCNCC2[N-]C1	N	1544.2
O=S(=O)(Nc1cnsn1)C1CCC2CC[N-]CC2NC1	N	1590.8